Tautomers, computed (isolated molecules, 298.15 K, ±1.5 kJ/mol):

tautomer A	tautomer B	ΔH (A to B) (kJ/mol)	ΔG (A to B) (kJ/mol)
CC=C(O)NCC=O	CCC(=O)NCC=O	-107	-106
CC=C(O)NC=CO	CCC(=O)NCC=O	-134	-138
CCC(=O)NC=CO	CCC(=O)NCC=O	-17	-22
CCC(O)=NC=CO	CCC(=O)NCC=O	-64	-67
CC=C(O)NCCN	CCC(=O)NCCN	-102	-105
CCC(O)=NCCN	CCC(=O)NCCN	-49	-53